Enthalpies of homolysis of CC(C(=O)Nc1ccncn1)[Si](C)(C)C, calculated (gas phase, 298.15 K, ±0.6 kcal/mol)

| bond | radicals formed | enthalpy of homolysis (kcal/mol) |
| --- | --- | --- |
| C-C | [CH3] (methyl radical) + C[Si](C)(C)[CH]C(=O)Nc1ccncn1 | 83.2 |
| C-Si | C[CH]C(=O)Nc1ccncn1 + C[Si](C)C | 84.2 |
| C-C | C[CH][Si](C)(C)C + O=[C]Nc1ccncn1 | 88.1 |
| C-N | CC([C]=O)[Si](C)(C)C + [NH]c1ccncn1 | 91.4 |
| C-H | C[C](C(=O)Nc1ccncn1)[Si](C)(C)C + [H] (hydrogen atom) | 92.2 |
| C-Si | CC(C(=O)Nc1ccncn1)[Si](C)C + [CH3] (methyl radical) | 92.7 |
| C-H | [CH2]C(C(=O)Nc1ccncn1)[Si](C)(C)C + [H] (hydrogen atom) | 98.8 |
| C-H | [CH2][Si](C)(C)C(C)C(=O)Nc1ccncn1 + [H] (hydrogen atom) | 101.2 |
| C-H | CC(C(=O)Nc1c[c]ncn1)[Si](C)(C)C + [H] (hydrogen atom) | 107.6 |
| C-H | CC(C(=O)Nc1ccn[c]n1)[Si](C)(C)C + [H] (hydrogen atom) | 108.7 |
| N-H | CC(C(=O)[N]c1ccncn1)[Si](C)(C)C + [H] (hydrogen atom) | 108.9 |
| C-N | CC(C([NH])=O)[Si](C)(C)C + [c]1ccncn1 | 112.0 |
| C-H | CC(C(=O)Nc1[c]cncn1)[Si](C)(C)C + [H] (hydrogen atom) | 114.9 |